Electron affinities of radicals, calculated (gas phase, 298.15 K, ±2 kJ/mol):

{"radical": "[CH2]S(=O)(=O)c1ccccc1Cc1ccccc1", "anion": "[CH2-]S(=O)(=O)c1ccccc1Cc1ccccc1", "electron_affinity_kj_per_mol": 236}
{"radical": "[CH2]S(=O)(=O)c1ccccc1F", "anion": "[CH2-]S(=O)(=O)c1ccccc1F", "electron_affinity_kj_per_mol": 240}
{"radical": "[CH2]S(=O)(=O)c1ccccc1CO", "anion": "[CH2-]S(=O)(=O)c1ccccc1CO", "electron_affinity_kj_per_mol": 258}
{"radical": "[CH2]S(=O)(=O)c1ccccc1O", "anion": "[CH2-]S(=O)(=O)c1ccccc1O", "electron_affinity_kj_per_mol": 258}
{"radical": "CS(=O)(=O)c1ccccc1C[O]", "anion": "CS(=O)(=O)c1ccccc1C[O-]", "electron_affinity_kj_per_mol": 262}
{"radical": "CS(=O)(=O)c1ccccc1[O]", "anion": "CS(=O)(=O)c1ccccc1[O-]", "electron_affinity_kj_per_mol": 306}